Conformers, computed (isolated molecules, atoms numbered as in the SMILES, hydrogens last, ±0.4 kJ/mol)

O=C1OC[C@H](Oc2ccccc2)[C@@H]1CCO:

conformer	shape	relative energy (kJ/mol)
1	C4-C5-O6-C7 76°; C5-O6-C7-C8 -178°; C5-C13-C14-C15 151°; C13-C14-C15-O16 46°; C14-C15-O16-H30 33°; hydrogen bond O16-H···O1 2.02 Å	0.00
2	C4-C5-O6-C7 77°; C5-O6-C7-C8 3°; C5-C13-C14-C15 64°; C13-C14-C15-O16 56°; C14-C15-O16-H30 69°	0.05
3	C4-C5-O6-C7 70°; C5-O6-C7-C8 -135°; C5-C13-C14-C15 68°; C13-C14-C15-O16 -58°; C14-C15-O16-H30 -47°	1.08
4	C4-C5-O6-C7 78°; C5-O6-C7-C8 1°; C5-C13-C14-C15 81°; C13-C14-C15-O16 -58°; C14-C15-O16-H30 -174°	2.67
5	C4-C5-O6-C7 86°; C5-O6-C7-C8 -118°; C5-C13-C14-C15 82°; C13-C14-C15-O16 -59°; C14-C15-O16-H30 -177°	5.44

O=C1OC[C@H](Oc2ccccc2)[C@@H]1CCl:

conformer	shape	relative energy (kJ/mol)
1	C4-C5-O6-C7 78°; C5-O6-C7-C8 3°; C5-C13-C14-Cl15 67°	0.00
2	C4-C5-O6-C7 169°; C5-O6-C7-C8 178°; C5-C13-C14-Cl15 -63°	9.29
3	C4-C5-O6-C7 153°; C5-O6-C7-C8 147°; C5-C13-C14-Cl15 72°	9.41
4	C4-C5-O6-C7 77°; C5-O6-C7-C8 1°; C5-C13-C14-Cl15 158°	12.68

O=C1OC[C@H](S)[C@H]1C(F)(F)F:

conformer	shape	relative energy (kJ/mol)
1	C4-C5-S6-H15 172°; C5-C7-C8-F9 -176°	0.00
2	C4-C5-S6-H15 -55°; C5-C7-C8-F9 -56°	3.31
3	C4-C5-S6-H15 -177°; C5-C7-C8-F9 177°	3.47
4	C4-C5-S6-H15 58°; C5-C7-C8-F9 -176°	4.52
5	C4-C5-S6-H15 63°; C5-C7-C8-F9 57°	4.68